# Computed reaction enthalpies from bond strengths (gas phase, 298.15 K, bond dissociation enthalpies in kcal/mol, machine-learned potential, ±0.5 kcal/mol)

NCCNC(=O)NCO + methane, C -> CCCN + NC(=O)NCO: ΔH 0.6 kcal/mol
  broken: C-N in NCCNC(=O)NCO 94.6, C-H in methane, C 104.7
  formed: C-C in CCCN 89.7, N-H in NC(=O)NCO 109.0